Reaction thermochemistry, calculated (isolated molecules, 298.15 K, ±0.6 kcal/mol)

reaction	type	ΔH (kcal/mol)
N#CC1COC(F)C1 + chlorine, ClCl ⇌ N#CC1COC(F)(Cl)C1 + hydrogen chloride, Cl	chlorination of a saturated carbon	-28.9
N#CC1COC(O)C1 ⇌ N#CC1C=COC1 + water, O	loss of water	16.9